# Proton affinities, computed (isolated molecules, 298.15 K, machine-learned potential, ±0.4 kcal/mol)

## CC(O)=NO

| ion formed | atom | proton affinity (kcal/mol) |
| --- | --- | --- |
| CC(O)=[NH+]O | N | 205.9 |
| CC(O)=N[OH2+] | O | 179.2 |
| CC([OH2+])=NO | O | 170.0 |

## FC(F)C1COOC1

| ion formed | atom | proton affinity (kcal/mol) |
| --- | --- | --- |
| FC(F)C1CO[OH+]C1 | O | 178.6 |

## OCc1ccsn1

| ion formed | atom | proton affinity (kcal/mol) |
| --- | --- | --- |
| OCc1ccs[nH+]1 | N | 216.3 |